## Enthalpies of isomers, calculated (gas phase, 298.15 K)

### C7H12N2O2 (±0.9 kJ/mol)

isomer: enthalpy above the lowest of these (kJ/mol)
- C=CCNC(=O)[C@H](N)[C@@H]1CO1: 4
- C=CCNC(=O)[C@H](N)[C@H]1CO1: 0

### C9H7FN2O2 (±1 kJ/mol)

- O=[N+]([O-])/C=C\C=N/c1ccc(F)cc1: 24
- O=[N+]([O-])/C=C/C=N\c1ccc(F)cc1: 13
- O=[N+]([O-])/C=C\C=N\c1ccc(F)cc1: 7
- O=[N+]([O-])/C=C/C=N/c1ccc(F)cc1: 0

### C10H12O3S2 (±3 kJ/mol)

- CS(=O)(=O)[C@H]1CC[C@@H](c2cccs2)C1=O: 63
- CSCC(=O)c1cccc(S(C)(=O)=O)c1: 63
- CSc1cccc(C(=O)CS(C)(=O)=O)c1: 56
- CC(=O)OCSSCOc1ccccc1: 36
- CS(=O)(=O)c1cc2c(cc1O)CCSC2: 20
- COc1ccc(CSSCC(=O)O)cc1: 0